**Calculated tautomeric equilibria (isolated molecules, 298.15 K, from a machine-learned potential, ±0.6 kcal/mol)**

| tautomer A | tautomer B | ΔH (A to B) (kcal/mol) | ΔG (A to B) (kcal/mol) |
| --- | --- | --- | --- |
| Cc1ccc(-c2cc(C=O)[nH]n2)cc1 | Cc1ccc(C2=CC(C=O)N=N2)cc1 | 31.6 | 31.1 |
| Cc1ccc(-c2cc(C=O)[nH]n2)cc1 | Cc1ccc(-c2cc(C=O)n[nH]2)cc1 | 0.5 | 0.5 |
| Cc1ccc(-c2cc(C=O)[nH]n2)cc1 | Cc1ccc(C2=CC(=CO)N=N2)cc1 | 23.2 | 23.3 |